Computed electron affinities of radicals (isolated molecules, 298.15 K, from a machine-learned potential, ±0.5 kcal/mol)

| radical | anion | electron affinity (kcal/mol) |
| --- | --- | --- |
| [CH2]C(=O)NCOC(=O)OC | [CH2-]C(=O)NCOC(=O)OC | 43.6 |
| COC(=O)OC[N]C(C)=O | COC(=O)OC[N-]C(C)=O | 71.2 |